# Bond lengths and angles, computed (gas phase, atoms numbered as in the SMILES, hydrogens last)

## C=C(CO/C=C\OC(F)(F)F)CC(=O)O

bond: length (Å)
C1=C2: 1.333
C2-C3: 1.502
C3-O4: 1.431
O4-C5: 1.347
C5=C6: 1.330
C6-O7: 1.394
O7-C8: 1.342
C8-F9: 1.337
C8-F10: 1.318
C8-F11: 1.337
C2-C12: 1.501
C12-C13: 1.505
C13=O14: 1.205
C13-O15: 1.345

angle: value (degrees)
C1-C2-C3: 120.6
C1-C2-C12: 121.5
C3-C2-C12: 117.9
C2-C3-O4: 110.7
C3-O4-C5: 115.6
O4-C5-C6: 122.6
C5-C6-O7: 120.3
C6-O7-C8: 114.7
O7-C8-F9: 112.5
O7-C8-F10: 108.2
O7-C8-F11: 112.4
F9-C8-F10: 108.5
F9-C8-F11: 106.6
F10-C8-F11: 108.4

## C=C(CO/C=C\OC(F)(F)F)c1ccc(C)cc1

bond: length (Å)
C1=C2: 1.339
C2-C3: 1.506
C3-O4: 1.427
O4-C5: 1.353
C5=C6: 1.328
C6-O7: 1.388
O7-C8: 1.344
C8-F9: 1.331
C8-F10: 1.320
C8-F11: 1.339
C2-C12: 1.478
C12:C13: 1.397
C13:C14: 1.389
C14:C15: 1.393
C15-C16: 1.501
C15:C17: 1.395
C17:C18: 1.387
C18:C12: 1.398

angle: value (degrees)
C1-C2-C3: 119.0
C1-C2-C12: 123.2
C3-C2-C12: 117.8
C2-C3-O4: 112.9
C3-O4-C5: 113.6
O4-C5-C6: 122.0
C5-C6-O7: 119.7
C6-O7-C8: 115.0
O7-C8-F9: 112.7
O7-C8-F10: 108.0
O7-C8-F11: 112.2
F9-C8-F10: 108.7
F9-C8-F11: 106.8
F10-C8-F11: 108.3

## C=C(CO/C=C/OC)B(O)O

bond: length (Å)
C1=C2: 1.338
C2-C3: 1.506
C3-O4: 1.436
O4-C5: 1.381
C5=C6: 1.335
C6-O7: 1.353
O7-C8: 1.414
C2-B9: 1.572
B9-O10: 1.362
B9-O11: 1.360

angle: value (degrees)
C1-C2-C3: 120.1
C1-C2-B9: 121.2
C3-C2-B9: 118.6
C2-C3-O4: 112.2
C3-O4-C5: 112.7
O4-C5-C6: 118.4
C5-C6-O7: 126.8
C6-O7-C8: 115.3
C2-B9-O10: 118.9
C2-B9-O11: 121.8
O10-B9-O11: 119.3

## C=C(CO/C=C\OC)B(O)O

bond: length (Å)
C1=C2: 1.339
C2-C3: 1.504
C3-O4: 1.432
O4-C5: 1.366
C5=C6: 1.332
C6-O7: 1.362
O7-C8: 1.420
C2-B9: 1.574
B9-O10: 1.365
B9-O11: 1.359

angle: value (degrees)
C1-C2-C3: 119.6
C1-C2-B9: 120.3
C3-C2-B9: 120.1
C2-C3-O4: 112.4
C3-O4-C5: 113.5
O4-C5-C6: 120.6
C5-C6-O7: 120.9
C6-O7-C8: 113.0
C2-B9-O10: 117.8
C2-B9-O11: 123.7
O10-B9-O11: 118.5

## C=C(CO/C=C\OC)C(C)C

bond: length (Å)
C1=C2: 1.335
C2-C3: 1.506
C3-O4: 1.431
O4-C5: 1.359
C5=C6: 1.336
C6-O7: 1.364
O7-C8: 1.417
C2-C9: 1.510
C9-C10: 1.521
C9-C11: 1.530

angle: value (degrees)
C1-C2-C3: 119.1
C1-C2-C9: 124.4
C3-C2-C9: 116.5
C2-C3-O4: 112.6
C3-O4-C5: 117.5
O4-C5-C6: 130.2
C5-C6-O7: 125.3
C6-O7-C8: 112.7
C2-C9-C10: 113.4
C2-C9-C11: 110.8
C10-C9-C11: 110.4